Conformers, calculated (gas phase, atoms numbered as in the SMILES, hydrogens last, from a machine-learned potential, ±0.004 eV)

C=C[C@@H]1N[C@H]1/C=C/c1cocc1[C@@H](S)Nc1ccccc1:

conformer,shape,relative energy (eV)
1,C1-C2-C3-N4 -144°; N4-C5-C6-C7 97°; C6-C7-C8-C9 -35°; C11-C12-C13-S14 -10°; C12-C13-S14-H33 77°,0.000
2,C1-C2-C3-N4 98°; N4-C5-C6-C7 -149°; C6-C7-C8-C9 38°; C11-C12-C13-S14 112°; C12-C13-S14-H33 173°,0.015
3,C1-C2-C3-N4 -3°; N4-C5-C6-C7 19°; C6-C7-C8-C9 -17°; C11-C12-C13-S14 -6°; C12-C13-S14-H33 173°,0.028
4,C1-C2-C3-N4 -148°; N4-C5-C6-C7 95°; C6-C7-C8-C9 164°; C11-C12-C13-S14 -7°; C12-C13-S14-H33 77°,0.047
5,C1-C2-C3-N4 -148°; N4-C5-C6-C7 -26°; C6-C7-C8-C9 32°; C11-C12-C13-S14 84°; C12-C13-S14-H33 -177°,0.057

C=C[C@@H]1N[C@H]1/C=C\c1cocc1[C@@H](S)Nc1ccccc1:

conformer,shape,relative energy (eV)
1,C1-C2-C3-N4 -152°; N4-C5-C6-C7 118°; C6-C7-C8-C9 46°; C11-C12-C13-S14 107°; C12-C13-S14-H33 -24°,0.000
2,C1-C2-C3-N4 1°; N4-C5-C6-C7 137°; C6-C7-C8-C9 16°; C11-C12-C13-S14 -109°; C12-C13-S14-H33 46°,0.077
3,C1-C2-C3-N4 3°; N4-C5-C6-C7 139°; C6-C7-C8-C9 16°; C11-C12-C13-S14 -120°; C12-C13-S14-H33 -179°,0.078
4,C1-C2-C3-N4 -153°; N4-C5-C6-C7 -163°; C6-C7-C8-C9 -34°; C11-C12-C13-S14 113°; C12-C13-S14-H33 54°,0.092
5,C1-C2-C3-N4 -154°; N4-C5-C6-C7 140°; C6-C7-C8-C9 7°; C11-C12-C13-S14 106°; C12-C13-S14-H33 44°,0.155

C#C[C@@H]1CCC[C@@H]2C[C@@H](C(C)=O)[C@H](Cl)C[C@H]21:

conformer,shape,relative energy (eV)
1,C8-C9-C10-C11 -128°,0.000
2,C8-C9-C10-C11 -101°,0.014
3,C8-C9-C10-C11 -117°,0.019
4,C8-C9-C10-C11 -51°,0.021
5,C8-C9-C10-C11 80°,0.048